Dissociation curves, calculated (gas phase, molecules kept rigid in the shapes that they have in contact, zero with the same shapes far apart, machine-learned potential, ±0.4 kJ/mol):

CNC(=O)CCl and C#N, O···H:

distance (Å),interaction energy (kJ/mol)
1.57,-12.1
1.77,-26.4
1.97,-29.5
2.17,-27.9
2.37,-24.6
2.67,-19.4
2.97,-15.0
3.47,-10.0
3.97,-6.9
4.97,-3.7
5.97,-2.1
7.97,-1.0

CNC(C)=O and C1CCCC1, O···C:

distance (Å),interaction energy (kJ/mol)
3.02,-5.8
3.22,-13.6
3.42,-15.4
3.62,-14.4
3.82,-12.5
4.12,-9.4
4.42,-6.8
4.92,-4.0
5.42,-2.3
6.42,-0.9
7.42,-0.4
9.42,-0.1

CSCOC=O and c1cnc[nH]1, O···N:

distance (Å),interaction energy (kJ/mol)
2.54,-14.2
2.74,-27.1
2.94,-30.0
3.14,-28.4
3.34,-25.2
3.64,-19.8
3.94,-15.1
4.44,-9.5
4.94,-6.0
5.94,-2.6
6.94,-1.3
8.94,-0.4

Br and Fc1ccccc1, Br···C:

distance (Å),interaction energy (kJ/mol)
3.53,-7.2
3.73,-12.8
3.93,-14.2
4.13,-13.4
4.33,-11.8
4.63,-9.2
4.93,-6.9
5.43,-4.2
5.93,-2.6
6.93,-1.1
7.93,-0.6
9.93,-0.2

CC(=O)OCO and COC, H···O:

distance (Å),interaction energy (kJ/mol)
1.39,-7.6
1.59,-32.2
1.79,-37.4
1.99,-34.7
2.19,-29.4
2.49,-21.3
2.79,-14.9
3.29,-8.0
3.79,-4.4
4.79,-1.4
5.79,-0.4
7.79,0.0

C[C@@](N)(O)CCl and OC=O, N···H:

distance (Å),interaction energy (kJ/mol)
1.36,-16.3
1.56,-45.6
1.76,-51.8
1.96,-48.5
2.16,-41.8
2.46,-31.0
2.76,-22.2
3.26,-12.4
3.76,-7.1
4.76,-2.6
5.76,-1.0
7.76,-0.2